Computed conformers (gas phase, atoms numbered as in the SMILES, hydrogens last, ±0.4 kJ/mol):

O=C(/C=C\[C@H](O)S)C(F)F:

{"conformer": "1", "shape": "O1-C2-C3-C4 7°; C3-C4-C5-O6 34°; C4-C5-O6-H14 -58°; C4-C5-S7-H15 55°; O1-C2-C8-F9 -127°; hydrogen bond O6-H···O1 1.80 Å", "energy_above_the_lowest_kj_per_mol": 0.00}
{"conformer": "2", "shape": "O1-C2-C3-C4 -5°; C3-C4-C5-O6 -151°; C4-C5-O6-H14 -173°; C4-C5-S7-H15 59°; O1-C2-C8-F9 -122°", "energy_above_the_lowest_kj_per_mol": 1.62}
{"conformer": "3", "shape": "O1-C2-C3-C4 3°; C3-C4-C5-O6 36°; C4-C5-O6-H14 -58°; C4-C5-S7-H15 -163°; O1-C2-C8-F9 -120°; hydrogen bond O6-H···O1 1.80 Å", "energy_above_the_lowest_kj_per_mol": 1.85}
{"conformer": "4", "shape": "O1-C2-C3-C4 -10°; C3-C4-C5-O6 -154°; C4-C5-O6-H14 -178°; C4-C5-S7-H15 -86°; O1-C2-C8-F9 -120°", "energy_above_the_lowest_kj_per_mol": 3.06}
{"conformer": "5", "shape": "O1-C2-C3-C4 -4°; C3-C4-C5-O6 36°; C4-C5-O6-H14 -53°; C4-C5-S7-H15 -41°; O1-C2-C8-F9 -122°; hydrogen bond O6-H···O1 1.77 Å", "energy_above_the_lowest_kj_per_mol": 10.00}

C[C@H]1C(=O)OC[C@H]1F:

{"conformer": "1", "shape": "differs in other angles", "energy_above_the_lowest_kj_per_mol": 0.00}
{"conformer": "2", "shape": "differs in other angles", "energy_above_the_lowest_kj_per_mol": 8.85}